Calculated reaction energies (isolated molecules, 298.15 K, machine-learned potential, ±3 kJ/mol)

reaction	reaction enthalpy (kJ/mol)
C[Si](C)(C)c1cnno1 + ClCl -> C[Si](C)(C)c1onnc1Cl + Cl	-105
C[Si](C)(C)c1cnno1 + ClCl -> C[Si](C)(CCl)c1cnno1 + Cl	-103
C[Si](C)(C)c1cnno1 + O[N+](=O)[O-] -> C[Si](C)(C)c1onnc1[N+](=O)[O-] + O	-99
CCNC(=O)c1cccc(C(C)(C)C)c1 + ClCl -> CC(C)(C)c1cccc(C(=O)NCCCl)c1 + Cl	-123
CCNC(=O)c1cccc(C(C)(C)C)c1 + O[N+](=O)[O-] -> CCNC(=O)c1cc([N+](=O)[O-])cc(C(C)(C)C)c1 + O	-130
CCNC(=O)c1cccc(C(C)(C)C)c1 + ClCl -> CCNC(=O)c1cccc(C(C)(C)CCl)c1 + Cl	-119
CCNC(=O)c1cccc(C(C)(C)C)c1 + C -> CC + CCNC(=O)c1cccc(C(C)C)c1	16
O=Cc1ccc2ccc(C(=O)O)cc2n1 + ClCl -> O=Cc1ccc2c(Cl)cc(C(=O)O)cc2n1 + Cl	-118
O=Cc1ccc2ccc(C(=O)O)cc2n1 + O[N+](=O)[O-] -> O=Cc1nc2cc(C(=O)O)ccc2cc1[N+](=O)[O-] + O	-82
O=Cc1ccc2ccc(C(=O)O)cc2n1 + [H][H] -> O=C(O)c1ccc2ccc(CO)nc2c1	-76
O=Cc1ccc2ccc(C(=O)O)cc2n1 + ClCl -> O=Cc1ccc2ccc(C(=O)O)c(Cl)c2n1 + Cl	-89
Clc1ccc(Br)nc1 + ClCl -> Clc1cnc(Br)cc1Cl + Cl	-112
Clc1ccc(Br)nc1 + Cl -> Clc1ccc(Cl)nc1 + Br	2
Clc1ccc(Br)nc1 + ClCl -> Clc1cnc(Br)c(Cl)c1 + Cl	-109
Clc1ccc(Br)nc1 + O[N+](=O)[O-] -> O=[N+]([O-])c1cc(Br)ncc1Cl + O	-85
O=[N+]([O-])c1ccccc1 + O[N+](=O)[O-] -> O=[N+]([O-])c1ccccc1[N+](=O)[O-] + O	-79
O=[N+]([O-])c1ccccc1 + ClCl -> O=[N+]([O-])c1ccccc1Cl + Cl	-92
O=[N+]([O-])c1ccccc1 + 3 [H][H] -> Nc1ccccc1 + 2 O	-457
O=[N+]([O-])c1ccccc1 + ClCl -> O=[N+]([O-])c1ccc(Cl)cc1 + Cl	-119
O=[N+]([O-])c1ccc(C2CCC2B(O)O)cc1 + O[N+](=O)[O-] -> O=[N+]([O-])c1ccc(C2CCC2B(O)O)cc1[N+](=O)[O-] + O	-84
O=[N+]([O-])c1ccc(C2CCC2B(O)O)cc1 + ClCl -> O=[N+]([O-])c1ccc(C2CCC2B(O)O)cc1Cl + Cl	-94
O=[N+]([O-])c1ccc(C2CCC2B(O)O)cc1 + ClCl -> O=[N+]([O-])c1ccc(C2CCC2(Cl)B(O)O)cc1 + Cl	-143
O=[N+]([O-])c1ccc(C2CCC2B(O)O)cc1 + ClCl -> O=[N+]([O-])c1ccc(C2CCC2B(O)O)c(Cl)c1 + Cl	-118